Calculated bond dissociation enthalpies of CSC=CC(C=O)C(C)(C)C (isolated molecules, 298.15 K, ±0.02 eV)

bond: radicals formed | bond dissociation enthalpy (eV)
C-H: CSC=[C]C(C=O)C(C)(C)C + [H] | 4.697
C-H: CS[C]=CC(C=O)C(C)(C)C + [H] | 4.484
C-H: [CH2]C(C)(C)C(C=O)C=CSC + [H] | 4.404
C-H: [CH2]SC=CC(C=O)C(C)(C)C + [H] | 4.084
C-C: [CH]=CSC + CC(C)(C)[CH]C=O | 3.981
C-H: CSC=CC([C]=O)C(C)(C)C + [H] | 3.824
C-S: C[S] + [CH]=CC(C=O)C(C)(C)C | 3.742
C-C: CSC=CC(C=O)[C](C)C + [CH3] | 3.721
C-H: CSC=C[C](C=O)C(C)(C)C + [H] | 3.360
C-S: [CH3] + CC(C)(C)C(C=O)C=C[S] | 2.914
C-C: CSC=C[CH]C(C)(C)C + [CH]=O | 2.821
C-C: CSC=C[CH]C=O + C[C](C)C | 2.633